Calculated bonds broken and formed (gas phase, 298.15 K, bond dissociation enthalpies in kcal/mol, from a machine-learned potential, ±0.5 kcal/mol):

NCOc1nn[nH]n1 + S -> NCS + Oc1nn[nH]n1: ΔH 1.1 kcal/mol
  broken: C-O in NCOc1nn[nH]n1 72.9, S-H in S 90.9
  formed: C-S in NCS 69.1, O-H in Oc1nn[nH]n1 93.6

CC1COC(CN)C1 + Cl -> CC1COC(C(N)Cl)C1 + [H][H]: ΔH 9.6 kcal/mol
  broken: C-H in CC1COC(CN)C1 92.4, Cl-H in Cl 103.0
  formed: C-Cl in CC1COC(C(N)Cl)C1 81.7, H-H in [H][H] 104.1

FC(F)(F)COCOCCCl + [H][H] -> OCOCC(F)(F)F + CCCl: ΔH -18.0 kcal/mol
  broken: O-C in FC(F)(F)COCOCCCl 84.6, H-H in [H][H] 104.1
  formed: O-H in OCOCC(F)(F)F 105.2, C-H in CCCl 101.5